**Bond lengths and angles (computed, gas phase, atoms numbered as in the SMILES, hydrogens last)**

CC(=O)NCNC(=O)CC1CCC1

bond	length (Å)
C1-C2	1.506
C2=O3	1.220
C2-N4	1.363
N4-C5	1.446
C5-N6	1.444
N6-C7	1.363
C7=O8	1.221
C7-C9	1.509
C9-C10	1.519
C10-C11	1.546
C11-C12	1.545
C12-C13	1.545
C13-C10	1.543
C1-H14	1.088
C1-H15	1.086
C1-H16	1.089
N4-H17	1.005
C5-H18	1.085
C5-H19	1.085
N6-H20	1.006
C9-H21	1.090
C9-H22	1.092
C10-H23	1.091
C11-H24	1.089
C11-H25	1.092
C12-H26	1.087
C12-H27	1.089
C13-H28	1.088
C13-H29	1.091

angle	value (degrees)
C1-C2-O3	122.4
C1-C2-N4	116.0
O3-C2-N4	121.5
C2-N4-C5	118.6
N4-C5-N6	113.1
C5-N6-C7	118.5
N6-C7-O8	121.6
N6-C7-C9	116.0
O8-C7-C9	122.4
C7-C9-C10	109.1
C9-C10-C11	118.9
C9-C10-C13	119.2
C11-C10-C13	88.1
C10-C11-C12	87.9

COC(=O)[C@H](Cl)O[C@H]1CCCCC[C@H]1OC(F)(F)F

bond	length (Å)
C1-O2	1.435
O2-C3	1.336
C3=O4	1.197
C3-C5	1.521
C5-Cl6	1.821
C5-O7	1.362
O7-C8	1.438
C8-C9	1.524
C9-C10	1.532
C10-C11	1.530
C11-C12	1.527
C12-C13	1.524
C13-C14	1.520
C14-O15	1.449
O15-C16	1.335
C16-F17	1.342
C16-F18	1.323
C16-F19	1.334
C14-C8	1.519
C1-H20	1.083
C1-H21	1.087
C1-H22	1.086
C5-H23	1.087
C8-H24	1.093
C9-H25	1.091
C9-H26	1.092
C10-H27	1.090
C10-H28	1.090
C11-H29	1.094
C11-H30	1.091
C12-H31	1.091
C12-H32	1.092
C13-H33	1.090
C13-H34	1.093
C14-H35	1.090

angle	value (degrees)
C1-O2-C3	114.1
O2-C3-O4	125.5
O2-C3-C5	109.5
O4-C3-C5	124.9
C3-C5-Cl6	105.9
C3-C5-O7	108.3
Cl6-C5-O7	112.6
C5-O7-C8	116.5
O7-C8-C9	111.4
O7-C8-C14	104.5
C9-C8-C14	116.4
C8-C9-C10	116.2
C9-C10-C11	116.1
C10-C11-C12	112.9